# Electron affinities of radicals (computed, isolated molecules, 298.15 K, ±2 kJ/mol)

| radical | anion | electron affinity (kJ/mol) |
| --- | --- | --- |
| [O]C(=O)CC1C=CCOO1 | O=C([O-])CC1C=CCOO1 | 359.8 |
| O=C(O)[CH]C1C=CCOO1 | O=C(O)[CH-]C1C=CCOO1 | 217.8 |
| [CH2]C(=O)Oc1nc(SC)cc(C2CC2)n1 | [CH2-]C(=O)Oc1nc(SC)cc(C2CC2)n1 | 226.1 |
| [CH2]C(=O)CCSSCOC(F)(F)F | [CH2-]C(=O)CCSSCOC(F)(F)F | 233.0 |
| CC(=O)[CH]CSSCOC(F)(F)F | CC(=O)[CH-]CSSCOC(F)(F)F | 242.9 |
| O=C(OCc1ccccc1)[C](O)C(F)(F)F | O=C(OCc1ccccc1)[C-](O)C(F)(F)F | 219.1 |
| [O]C(C(=O)OCc1ccccc1)C(F)(F)F | O=C(OCc1ccccc1)C([O-])C(F)(F)F | 321.6 |
| [NH]c1ocnc1C(=O)O | [NH-]c1ocnc1C(=O)O | 260.4 |
| Nc1ocnc1C([O])=O | Nc1ocnc1C(=O)[O-] | 358.1 |
| [CH2]C(=O)NC1=NOCC1 | [CH2-]C(=O)NC1=NOCC1 | 212.0 |
| CC(=O)[N]C1=NOCC1 | CC(=O)[N-]C1=NOCC1 | 262.1 |
| O=C([N]C(Br)C(=O)O)c1ccccc1 | O=C([N-]C(Br)C(=O)O)c1ccccc1 | 409.8 |
| O=C(O)[C](Br)NC(=O)c1ccccc1 | O=C(N[C-](Br)C(=O)O)c1ccccc1 | 202.3 |
| [O]C(=O)C(Br)NC(=O)c1ccccc1 | O=C(NC(Br)C(=O)[O-])c1ccccc1 | 427.1 |
| CP(C)N=CC=CC([O])=O | CP(C)N=CC=CC(=O)[O-] | 366.3 |
| CN(C[S])C(=O)CC(C)(C)C | CN(C[S-])C(=O)CC(C)(C)C | 254.6 |
| CN(CS)C(=O)[CH]C(C)(C)C | CN(CS)C(=O)[CH-]C(C)(C)C | 186.2 |